# Computed bond dissociation enthalpies (isolated molecules, 298.15 K, machine-learned potential, ±3 kJ/mol)

## CC(=O)NCNC(=O)C(N)S(C)(=O)=O

bond: radicals formed; bond dissociation enthalpy (kJ/mol)
N-H: CC(=O)NC[N]C(=O)C(N)S(C)(=O)=O + [H] (hydrogen atom); 468
N-H: CC(=O)[N]CNC(=O)C(N)S(C)(=O)=O + [H] (hydrogen atom); 458
C-N: CC(=O)NC[NH] + CS(=O)(=O)C(N)[C]=O; 441
C-H: [CH2]S(=O)(=O)C(N)C(=O)NCNC(C)=O + [H] (hydrogen atom); 436
N-H: CC(=O)NCNC(=O)C([NH])S(C)(=O)=O + [H] (hydrogen atom); 429
C-N: C[C]=O (acetyl radical) + CS(=O)(=O)C(N)C(=O)NC[NH]; 418
C-H: [CH2]C(=O)NCNC(=O)C(N)S(C)(=O)=O + [H] (hydrogen atom); 414
C-N: [CH2]NC(C)=O + CS(=O)(=O)C(N)C([NH])=O; 407
C-N: CC([NH])=O + [CH2]NC(=O)C(N)S(C)(=O)=O; 391
C-H: CC(=O)N[CH]NC(=O)C(N)S(C)(=O)=O + [H] (hydrogen atom); 390
C-C: [CH3] (methyl radical) + CS(=O)(=O)C(N)C(=O)NCN[C]=O; 379
C-N: CC(=O)NCNC(=O)[CH]S(C)(=O)=O + [NH2] (amino radical); 377
C-H: CC(=O)NCNC(=O)[C](N)S(C)(=O)=O + [H] (hydrogen atom); 341
C-C: CC(=O)NCN[C]=O + CS(=O)(=O)[CH]N; 337
C-S: CC(=O)NCNC(=O)C(N)[S](=O)=O + [CH3] (methyl radical); 295
C-S: CC(=O)NCNC(=O)[CH]N + C[S](=O)=O; 247

## O=S(=O)(NCOC1CCCCC1)c1ccco1

C-H: O=S(=O)(NCOC1CCCCC1)c1[c]cco1 + [H] (hydrogen atom); 509
C-H: O=S(=O)(NCOC1CCCCC1)c1c[c]co1 + [H] (hydrogen atom); 503
C-H: O=S(=O)(NCOC1CCCCC1)c1cc[c]o1 + [H] (hydrogen atom); 503
N-H: O=S(=O)([N]COC1CCCCC1)c1ccco1 + [H] (hydrogen atom); 447
C-H: O=S(=O)(NCOC1[CH]CCCC1)c1ccco1 + [H] (hydrogen atom); 420
C-H: O=S(=O)(NCOC1CC[CH]CC1)c1ccco1 + [H] (hydrogen atom); 415
C-H: O=S(=O)(NCOC1C[CH]CCC1)c1ccco1 + [H] (hydrogen atom); 415
C-H: O=S(=O)(NCO[C]1CCCCC1)c1ccco1 + [H] (hydrogen atom); 399
C-H: O=S(=O)(N[CH]OC1CCCCC1)c1ccco1 + [H] (hydrogen atom); 397
C-N: [NH]S(=O)(=O)c1ccco1 + [CH2]OC1CCCCC1; 388
C-S: O=[S](=O)NCOC1CCCCC1 + [c]1ccco1; 375
C-O: [O]CNS(=O)(=O)c1ccco1 + [CH]1CCCCC1; 368
C-O: [CH2]NS(=O)(=O)c1ccco1 + [O]C1CCCCC1; 358
N-S: O=[S](=O)c1ccco1 + [NH]COC1CCCCC1; 324